# Geometry and vibrations (calculated, gas phase, Å, at the energy minimum)

## [N-]=[N+]=CC(=O)C[N+](=O)[O-], C3H3N3O3

12
C3H3N3O3
C -0.82 -0.44 -0.85
H 1.98 0.27 0.19
C -0.00 0.69 -0.50
N -1.68 -0.22 -1.83
O 0.07 -0.31 2.57
C 1.02 0.51 0.62
H -0.79 -1.43 -0.44
H 1.05 1.43 1.20
N 0.66 -0.60 1.55
O 0.96 -1.73 1.20
N -2.39 0.04 -2.66
O -0.05 1.77 -1.06

Frequencies (harmonic, cm-1): 33, 53, 112, 128, 181, 360, 427, 462, 496, 542, 563, 610, 706, 788, 929, 965, 996, 1144, 1182, 1222, 1325, 1404, 1420, 1457, 1610, 1705, 2184, 3113, 3197, 3272
Zero-point energy: 194.9 kJ/mol
Entropy at 298.15 K (vibrations below 60 cm^-1 counted as 60): 389.3 J/(mol K)
Rotational constants (GHz): 3.367, 0.989, 0.858

## [N-]=[N+]=CC(=O)C[SiH3], C3H6N2OSi

13
C3H6N2OSi
H 1.48 0.38 -1.38
N -2.74 -0.59 -0.20
C 0.12 1.25 -0.03
C -1.27 1.26 0.41
Si 1.11 -1.36 0.32
O 0.86 2.16 0.29
H 2.16 -0.90 1.25
C 0.61 0.06 -0.81
H -1.69 2.06 1.00
H 1.62 -2.48 -0.50
H -0.07 -1.81 1.08
N -2.07 0.28 0.09
H -0.15 -0.30 -1.51

Frequencies (harmonic, cm-1): 60, 113, 128, 149, 183, 388, 472, 491, 520, 553, 589, 602, 645, 795, 866, 878, 942, 964, 968, 1103, 1162, 1170, 1273, 1371, 1456, 1711, 2141, 2252, 2264, 2279, 3055, 3126, 3259
Zero-point energy: 226.9 kJ/mol
Entropy at 298.15 K (vibrations below 60 cm^-1 counted as 60): 377.2 J/(mol K)
Rotational constants (GHz): 2.547, 1.870, 1.192

## CC(=O)OCC(=O)Cl, C4H5ClO3

13
C4H5ClO3
H -0.75 2.19 1.19
C 1.67 -0.48 -1.13
O 2.11 0.54 -0.73
H -0.11 -1.05 -2.14
H -1.47 1.14 2.42
C 0.23 -0.92 -1.11
O -0.59 0.07 -0.53
H -2.26 1.35 0.84
Cl 2.69 -1.73 -1.88
H 0.16 -1.87 -0.58
C -1.31 1.27 1.36
O 0.14 -0.65 1.47
C -0.51 0.13 0.83

Frequencies (harmonic, cm-1): 52, 72, 83, 95, 250, 312, 320, 442, 471, 483, 599, 659, 807, 848, 983, 1009, 1043, 1072, 1129, 1262, 1302, 1395, 1414, 1454, 1482, 1488, 1819, 1868, 3068, 3089, 3146, 3152, 3184
Zero-point energy: 238.4 kJ/mol
Entropy at 298.15 K (vibrations below 60 cm^-1 counted as 60): 392.9 J/(mol K)
Rotational constants (GHz): 4.580, 0.857, 0.847

## CC(C)CC(=O)Cl, C5H9ClO

16
C5H9ClO
C -0.12 0.98 1.20
Cl 2.99 -0.03 -2.14
O 1.16 1.75 -1.63
H 0.46 0.40 1.92
H 1.37 -0.94 -0.03
H -2.27 -0.71 1.03
C -0.54 0.10 0.03
H -0.83 -1.70 1.18
C 1.46 0.62 -1.45
C -1.39 -1.07 0.50
H -1.00 1.37 1.72
H 0.48 1.83 0.88
H -1.73 -1.68 -0.34
H 0.40 -1.18 -1.46
H -1.12 0.71 -0.68
C 0.68 -0.44 -0.72

Frequencies (harmonic, cm-1): 52, 101, 156, 229, 261, 274, 340, 406, 429, 452, 505, 754, 846, 883, 936, 960, 984, 1012, 1133, 1166, 1208, 1259, 1317, 1370, 1401, 1410, 1426, 1451, 1496, 1502, 1513, 1521, 1850, 3030, 3031, 3041, 3051, 3086, 3102, 3108, 3116, 3129
Zero-point energy: 348.7 kJ/mol
Entropy at 298.15 K (vibrations below 60 cm^-1 counted as 60): 377.9 J/(mol K)
Rotational constants (GHz): 4.353, 1.080, 0.962

## C[Si](C)(C)CC(=O)Cl, C5H11ClOSi

19
C5H11ClOSi
H -2.15 1.11 -0.77
C 1.07 1.13 -0.32
H -2.64 -0.30 0.18
C 1.15 1.92 0.92
H 2.04 0.72 -0.58
H 0.20 -0.90 2.18
O 0.47 2.83 1.25
H -0.83 -2.02 -1.84
C -1.87 0.47 0.07
Si -0.20 -0.29 -0.19
H -0.45 -2.26 1.26
C -0.11 -1.20 -1.81
Cl 2.42 1.31 2.06
H -1.89 1.09 0.97
H 1.26 -1.82 1.12
H 0.88 -1.63 -1.97
C 0.25 -1.42 1.23
H 0.72 1.79 -1.12
H -0.33 -0.54 -2.65

Frequencies (harmonic, cm-1): 21, 67, 106, 147, 159, 164, 174, 181, 217, 222, 256, 378, 442, 529, 617, 655, 682, 694, 702, 715, 727, 789, 832, 872, 876, 890, 1034, 1143, 1186, 1293, 1297, 1303, 1448, 1456, 1457, 1459, 1469, 1470, 1476, 1834, 3029, 3030, 3031, 3063, 3112, 3113, 3114, 3116, 3118, 3122, 3141
Zero-point energy: 391.4 kJ/mol
Entropy at 298.15 K (vibrations below 60 cm^-1 counted as 60): 447.1 J/(mol K)
Rotational constants (GHz): 2.107, 0.871, 0.775